Conformers, calculated (isolated molecules, atoms numbered as in the SMILES, hydrogens last, ±0.1 kcal/mol)

CC(=O)C/C=C\C=C/F

conformer  shape                                                   relative energy (kcal/mol)
1          C1-C2-C4-C5 69°; C2-C4-C5-C6 74°; C5-C6-C7-C8 180°      0.00
2          C1-C2-C4-C5 80°; C2-C4-C5-C6 -108°; C5-C6-C7-C8 -179°   0.21
3          C1-C2-C4-C5 169°; C2-C4-C5-C6 -141°; C5-C6-C7-C8 -179°  0.61
4          C1-C2-C4-C5 177°; C2-C4-C5-C6 -147°; C5-C6-C7-C8 -46°   2.25

CC(=O)C/C=C\C=C\F

conformer  shape                                                   relative energy (kcal/mol)
1          C1-C2-C4-C5 -83°; C2-C4-C5-C6 107°; C5-C6-C7-C8 -179°   0.00
2          C1-C2-C4-C5 70°; C2-C4-C5-C6 77°; C5-C6-C7-C8 179°      0.21
3          C1-C2-C4-C5 -170°; C2-C4-C5-C6 147°; C5-C6-C7-C8 -179°  0.28
4          C1-C2-C4-C5 80°; C2-C4-C5-C6 100°; C5-C6-C7-C8 -39°     1.56
5          C1-C2-C4-C5 155°; C2-C4-C5-C6 99°; C5-C6-C7-C8 -50°     2.14

CC(=O)C/C=C/C=C/[S@@](C)=O

conformer  shape                                                                       relative energy (kcal/mol)
1          C1-C2-C4-C5 165°; C2-C4-C5-C6 -132°; C5-C6-C7-C8 180°; C7-C8-S9-C10 -118°   0.00
2          C1-C2-C4-C5 81°; C2-C4-C5-C6 -114°; C5-C6-C7-C8 -179°; C7-C8-S9-C10 -118°   0.03
3          C1-C2-C4-C5 -66°; C2-C4-C5-C6 -105°; C5-C6-C7-C8 -178°; C7-C8-S9-C10 -118°  0.26
4          C1-C2-C4-C5 65°; C2-C4-C5-C6 108°; C5-C6-C7-C8 -180°; C7-C8-S9-C10 -118°    0.31
5          C1-C2-C4-C5 82°; C2-C4-C5-C6 18°; C5-C6-C7-C8 -179°; C7-C8-S9-C10 -118°     0.55

CC(=O)C/C=C\C=C/[S@@](C)=O

conformer  shape                                                                      relative energy (kcal/mol)
1          C1-C2-C4-C5 75°; C2-C4-C5-C6 76°; C5-C6-C7-C8 -176°; C7-C8-S9-C10 115°     0.00
2          C1-C2-C4-C5 74°; C2-C4-C5-C6 75°; C5-C6-C7-C8 -174°; C7-C8-S9-C10 112°     0.01
3          C1-C2-C4-C5 170°; C2-C4-C5-C6 -125°; C5-C6-C7-C8 58°; C7-C8-S9-C10 134°    0.11
4          C1-C2-C4-C5 -75°; C2-C4-C5-C6 -79°; C5-C6-C7-C8 -173°; C7-C8-S9-C10 113°   0.16
5          C1-C2-C4-C5 -176°; C2-C4-C5-C6 131°; C5-C6-C7-C8 -176°; C7-C8-S9-C10 113°  0.37